Molecules in contact (computed, isolated molecules, best geometry found, against the relaxed molecules far apart, ±0.004 eV):

pair,interaction energy (eV),closest contact
C#C/C=C/C=C with Br (hydrogen bromide),-0.163,C···H 2.41 Å